# Calculated isomers of C15H23N3 (isolated molecules, 298.15 K, from a machine-learned potential, ±0.8 kcal/mol)

isomer: ΔH relative to the lowest isomer listed (kcal/mol)
c1cnc(C[C@@]23CCCC[C@H]2CCCCN3)cn1: 0.0
c1cnnc(N[C@@H]2CCC[C@H]3CCCC[C@@H]3C2)c1: 7.3
c1nnc2c(n1)C[C@@H](CCC1CCCCCC1)C2: 15.7
C[C@@H](c1ccccc1)[C@@H]1CN[C@H]2CCC[C@]21NN: 16.0